# Enthalpies of homolysis, calculated (gas phase, 298.15 K, some bonds left out, machine-learned potential, ±0.5 kcal/mol)

## COC(=N)CC(F)F

bond: radicals formed | enthalpy of homolysis (kcal/mol)
C-F: COC(=N)C[CH]F + [F] (fluorine atom) | 120.9
C-H: COC(=N)C[C](F)F + [H] (hydrogen atom) | 102.7
C-H: [CH2]OC(=N)CC(F)F + [H] (hydrogen atom) | 101.0
N-H: COC(=[N])CC(F)F + [H] (hydrogen atom) | 99.2
C-O: C[O] (methoxy radical) + N=[C]CC(F)F | 98.8
C-H: COC(=N)[CH]C(F)F + [H] (hydrogen atom) | 96.3
C-C: CO[C]=N + [CH2]C(F)F | 95.5
C-C: [CH2]C(=N)OC + F[CH]F | 88.6
C-O: [CH3] (methyl radical) + N=C([O])CC(F)F | 79.1

## O=[N+]([O-])CCCCCF

C-F: [CH2]CCCC[N+](=O)[O-] + [F] (fluorine atom) | 113.5
C-H: O=[N+]([O-])CCCC[CH]F + [H] (hydrogen atom) | 99.6
C-H: O=[N+]([O-])C[CH]CCCF + [H] (hydrogen atom) | 99.4
C-H: O=[N+]([O-])CCC[CH]CF + [H] (hydrogen atom) | 99.3
C-H: O=[N+]([O-])CC[CH]CCF + [H] (hydrogen atom) | 99.2
C-H: O=[N+]([O-])[CH]CCCCF + [H] (hydrogen atom) | 96.9
C-C: [CH2]CCC[N+](=O)[O-] + [CH2]F | 91.9
C-C: [CH2]C[N+](=O)[O-] + [CH2]CCF | 90.9
C-C: [CH2][N+](=O)[O-] + [CH2]CCCF | 90.8
C-C: [CH2]CC[N+](=O)[O-] + [CH2]CF | 90.6
C-N: O=[N+][O-] + [CH2]CCCCF | 62.3

## COP(=O)(O)OCOc1ccccc1

O-P: CO[P](=O)OCOc1ccccc1 + [OH] (hydroxyl radical) | 123.8
O-H: COP([O])(=O)OCOc1ccccc1 + [H] (hydrogen atom) | 115.4
C-H: COP(=O)(O)OCOc1[c]cccc1 + [H] (hydrogen atom) | 114.2
C-H: COP(=O)(O)OCOc1cc[c]cc1 + [H] (hydrogen atom) | 113.7
O-P: C[O] (methoxy radical) + O=[P](O)OCOc1ccccc1 | 113.0
C-H: COP(=O)(O)OCOc1c[c]ccc1 + [H] (hydrogen atom) | 112.8
O-P: CO[P](=O)O + [O]COc1ccccc1 | 111.3
C-H: [CH2]OP(=O)(O)OCOc1ccccc1 + [H] (hydrogen atom) | 100.8
C-O: COP(=O)(O)OC[O] + [c]1ccccc1 (phenyl radical) | 100.1
C-H: COP(=O)(O)O[CH]Oc1ccccc1 + [H] (hydrogen atom) | 98.4
C-O: COP([O])(=O)O + [CH2]Oc1ccccc1 | 94.4
C-O: [CH3] (methyl radical) + [O]P(=O)(O)OCOc1ccccc1 | 92.5
C-O: [CH2]OP(=O)(O)OC + [O]c1ccccc1 (phenoxy radical) | 71.3

## COC1CCCC(F)O1

C-F: COC1CCC[CH]O1 + [F] (fluorine atom) | 117.6
C-H: COC1[CH]CCC(F)O1 + [H] (hydrogen atom) | 101.6
C-H: COC1C[CH]CC(F)O1 + [H] (hydrogen atom) | 99.5
C-H: COC1CCC[C](F)O1 + [H] (hydrogen atom) | 98.2
C-H: [CH2]OC1CCCC(F)O1 + [H] (hydrogen atom) | 97.7
C-H: CO[C]1CCCC(F)O1 + [H] (hydrogen atom) | 95.9
C-O: C[O] (methoxy radical) + FC1CCC[CH]O1 | 90.9
C-O: [CH3] (methyl radical) + [O]C1CCCC(F)O1 | 83.7

## C=CCC(=C=O)C(N)=O

C-H: [CH]=CCC(=C=O)C(N)=O + [H] (hydrogen atom) | 111.1
N-H: C=CCC(=C=O)C([NH])=O + [H] (hydrogen atom) | 108.5
C-H: C=[C]CC(=C=O)C(N)=O + [H] (hydrogen atom) | 108.3
C-N: C=CCC([C]=O)=C=O + [NH2] (amino radical) | 96.2
C-C: [CH]=C (vinyl radical) + [CH2]C(=C=O)C(N)=O | 91.7
C-C: C=CC[C]=C=O + N[C]=O | 91.7
C-H: C=C[CH]C(=C=O)C(N)=O + [H] (hydrogen atom) | 81.0
C-C: [CH2]C=C (allyl radical) + NC(=O)[C]=C=O | 80.3

## C[Si](C)(C)CN1CNC(O)(F)C1

C-F: C[Si](C)(C)CN1CN[C](O)C1 + [F] (fluorine atom) | 120.7
C-O: C[Si](C)(C)CN1CN[C](F)C1 + [OH] (hydroxyl radical) | 105.9
C-H: [CH2][Si](C)(C)CN1CNC(O)(F)C1 + [H] (hydrogen atom) | 100.8
N-H: C[Si](C)(C)CN1C[N]C(O)(F)C1 + [H] (hydrogen atom) | 98.0
C-Si: [CH3] (methyl radical) + C[Si](C)CN1CNC(O)(F)C1 | 92.4
C-H: C[Si](C)(C)CN1[CH]NC(O)(F)C1 + [H] (hydrogen atom) | 92.2
C-H: C[Si](C)(C)CN1[CH]C(O)(F)NC1 + [H] (hydrogen atom) | 91.7
C-H: C[Si](C)(C)[CH]N1CNC(O)(F)C1 + [H] (hydrogen atom) | 87.3
C-Si: C[Si](C)C + [CH2]N1CNC(O)(F)C1 | 81.7
C-N: [CH2][Si](C)(C)C + OC1(F)C[N]CN1 | 73.7

## CC(C)(C)CC(=O)Br

C-H: [CH2]C(C)(C)CC(=O)Br + [H] (hydrogen atom) | 102.4
C-H: CC(C)(C)[CH]C(=O)Br + [H] (hydrogen atom) | 93.5
C-C: [CH3] (methyl radical) + C[C](C)CC(=O)Br | 86.2
C-C: C[C](C)C (tert-butyl radical) + [CH2]C(=O)Br | 83.0
C-Br: CC(C)(C)C[C]=O + [Br] (bromine atom) | 69.4

## CN(C)CNC(=O)C(N)C(N)=O

N-H: CN(C)CNC(=O)C(N)C([NH])=O + [H] (hydrogen atom) | 114.2
N-H: CN(C)C[N]C(=O)C(N)C(N)=O + [H] (hydrogen atom) | 110.7
C-N: CN(C)CNC(=O)C(N)[C]=O + [NH2] (amino radical) | 106.5
C-N: CN(C)C[NH] + NC(=O)C(N)[C]=O | 105.6
N-H: CN(C)CNC(=O)C([NH])C(N)=O + [H] (hydrogen atom) | 101.5
C-N: [CH2]N(C)C + [NH]C(=O)C(N)C(N)=O | 93.3
C-H: [CH2]N(C)CNC(=O)C(N)C(N)=O + [H] (hydrogen atom) | 92.6
C-H: CN(C)[CH]NC(=O)C(N)C(N)=O + [H] (hydrogen atom) | 92.1
C-N: CN(C)CNC(=O)[CH]C(N)=O + [NH2] (amino radical) | 84.5
C-N: [CH3] (methyl radical) + C[N]CNC(=O)C(N)C(N)=O | 81.3
C-H: CN(C)CNC(=O)[C](N)C(N)=O + [H] (hydrogen atom) | 80.6
C-C: CN(C)CNC(=O)[CH]N + N[C]=O | 76.8
C-C: CN(C)CN[C]=O + N[CH]C(N)=O | 76.2
C-N: C[N]C + [CH2]NC(=O)C(N)C(N)=O | 75.6